**Calculated enthalpies of isomers (gas phase, 298.15 K)**

C13H25NO (±0.2 kcal/mol):

isomer,ΔH relative to the lowest isomer listed (kcal/mol)
CO[C@H]1C[C@H](C(C)C)CC[C@H]2NCC[C@@H]21,0.0
CO[C@H]1C[C@H](C(C)C)CC[C@H]2NCC[C@H]21,0.7
CO[C@H]1C[C@H](C(C)C)CC[C@@H]2NCC[C@H]21,1.4
CO[C@H]1C[C@H](C(C)C)CC[C@@H]2NCC[C@@H]21,2.8

C8H9NSi (±0.5 kcal/mol):

isomer,ΔH relative to the lowest isomer listed (kcal/mol)
N#C[SiH2]Cc1ccccc1,0.0
N#CC[SiH2]c1ccccc1,4.5
N#Cc1ccc(C[SiH3])cc1,9.6
N#Cc1cccc(C[SiH3])c1,9.9
N#CCc1ccc([SiH3])cc1,14.1
N#CCc1cccc([SiH3])c1,14.1
C#C[SiH2]Cc1ccncc1,37.8
[SiH3]C=C=Cc1ccncc1,44.6

C11H11NS (±0.2 kcal/mol):

isomer,ΔH relative to the lowest isomer listed (kcal/mol)
CSC/C=C/c1cccc(C#N)c1,0.0
CSC/C=C\c1cccc(C#N)c1,2.1

C10H13F6NOS (±0.3 kcal/mol):

isomer,ΔH relative to the lowest isomer listed (kcal/mol)
FC(F)(F)O[C@H]1C[C@H]2CN[C@H](C(F)(F)F)[C@H]2C[C@@H]1S,0.0
FC(F)(F)O[C@H]1C[C@H]2CN[C@@H](C(F)(F)F)[C@@H]2C[C@@H]1S,0.1
FC(F)(F)O[C@H]1C[C@H]2CN[C@H](C(F)(F)F)[C@@H]2C[C@@H]1S,0.8
FC(F)(F)O[C@H]1C[C@H]2CN[C@H](C(F)(F)F)[C@@H]2C[C@H]1S,1.2

C10H13NO2 (±0.6 kcal/mol):

isomer,ΔH relative to the lowest isomer listed (kcal/mol)
OCC/C=C(\O)Cc1ccncc1,0.0
Cc1ccc(CCC[N+](=O)[O-])cc1,38.6

C6H4N2O (±0.19 kcal/mol):

isomer,ΔH relative to the lowest isomer listed (kcal/mol)
C#C[C@H]1NC(=O)[C@@H]1C#N,0.0
C#C[C@H]1NC(=O)[C@H]1C#N,0.7

C15H15N5O2S2 (±0.3 kcal/mol):

isomer,ΔH relative to the lowest isomer listed (kcal/mol)
O=C(N[C@H]1CCC[C@@H]1[C@@H](O)c1ccsn1)c1nncc2scnc12,0.0
O=C(N[C@H]1CCC[C@H]1[C@@H](O)c1ccsn1)c1nncc2scnc12,0.9
O=C(N[C@H]1CCC[C@H]1[C@H](O)c1ccsn1)c1nncc2scnc12,1.4
O=C(N[C@H]1CCC[C@@H]1[C@H](O)c1ccsn1)c1nncc2scnc12,2.2

C11H18BF3N2O4S (±0.3 kcal/mol):

isomer,ΔH relative to the lowest isomer listed (kcal/mol)
CC(=O)N[C@]1(B(O)O)C[C@@H](C(C)=O)NCSC[C@@H]1C(F)(F)F,0.0
CC(=O)N[C@]1(B(O)O)C[C@@H](C(C)=O)NCSC[C@H]1C(F)(F)F,9.2
CC(=O)N[C@]1(B(O)O)C[C@H](C(C)=O)NCSC[C@@H]1C(F)(F)F,13.7
CC(=O)N[C@]1(B(O)O)C[C@H](C(C)=O)NCSC[C@H]1C(F)(F)F,14.7